Computed geometry (isolated molecules, Å, at the energy minimum):

26
C11H11N3S
H -2.2127 -1.7712 -1.7651
C 0.5291 -0.4328 -2.4885
C -0.5514 0.1317 -0.2755
C 2.9878 -0.0342 3.2433
H -1.3104 -0.3813 1.6849
H -1.8433 -0.9955 -3.3035
H -1.4652 1.7741 0.5778
C 2.2224 0.4420 2.4465
C 1.2903 1.0011 1.4991
N 2.0726 -2.1594 0.2385
H -0.6593 2.1039 -0.8217
H -2.6461 -0.0815 -2.0162
C 0.2915 1.8409 2.1361
S 1.9657 1.5933 -0.0863
H -0.9341 -1.7871 0.6757
C -1.3419 -0.7778 0.6689
H 1.5155 -0.1409 -2.1603
N -1.2145 1.4155 -0.3315
C 1.5741 -1.1155 0.2455
N -0.4689 2.5001 2.7072
H 3.6684 -0.4612 3.9382
C -1.8921 -0.8378 -2.2289
H -2.3809 -0.8159 0.3543
C -0.5518 -0.4060 -1.7064
C 0.9064 0.1734 0.2777
H 0.4487 -0.7778 -3.5097
SMILES: C#C[C@@]1(C#N)S[C@]1(C#N)[C@@](C)(N)C(=C)C